**Isomers, calculated (gas phase, 298.15 K)**

C12H16S (±0.2 kcal/mol):

isomer,relative enthalpy (kcal/mol)
CCC/C=C/c1cccc(SC)c1,0.0
CCC/C=C\c1cccc(SC)c1,1.3

C16H20N6O (±0.3 kcal/mol):

isomer,relative enthalpy (kcal/mol)
c1cnnc(/N=N/[C@H]2CCCC[C@@H]3COc4nc[nH]c4[C@@H]3C2)c1,0.0
c1cnnc(/N=N/[C@H]2CCCC[C@H]3COc4nc[nH]c4[C@@H]3C2)c1,2.7
c1cnnc(/N=N/[C@H]2CCCC[C@H]3COc4nc[nH]c4[C@H]3C2)c1,3.8
c1cnnc(/N=N/[C@H]2CCCC[C@@H]3COc4nc[nH]c4[C@H]3C2)c1,5.4

C11H12O2S2 (±0.2 kcal/mol):

isomer,relative enthalpy (kcal/mol)
C=C[C@H](S/C=C\CC(=O)O)c1cccs1,0.0
C=C[C@H](S/C=C/CC(=O)O)c1cccs1,1.2

C10H16N2O6S2 (±0.9 kcal/mol):

isomer,relative enthalpy (kcal/mol)
C#CN1CO[C@H]2[C@H](C[C@@H]2S(=O)(=O)COCS(N)(=O)=O)C1,0.0
C=C[C@H](S)[C@]1(S(=O)(=O)[C@H](NO)C(=O)O)C[C@]1(C)/C=N\O,11.5